# Calculated reaction enthalpies from bond strengths (gas phase, 298.15 K, bond dissociation enthalpies in kcal/mol, from a machine-learned potential, ±0.5 kcal/mol)

CC(=O)c1cccc(S(=O)(=O)NCC(=O)O)c1 + methane, C -> methanol, CO + CC(=O)c1cccc(S(=O)(=O)NCC=O)c1; broken O-C in CC(=O)c1cccc(S(=O)(=O)NCC(=O)O)c1 110.5, C-H in methane, C 104.7; formed O-C in methanol, CO 91.8, C-H in CC(=O)c1cccc(S(=O)(=O)NCC=O)c1 90.6; ΔH 215.2 - 182.4 = 32.8 kcal/mol

CC(=O)CC=CC(=O)CC(N)=O + hydrogen, [H][H] -> ammonia, N + CC(=O)CC=CC(=O)CC=O; broken N-C in CC(=O)CC=CC(=O)CC(N)=O 102.0, H-H in hydrogen, [H][H] 104.1; formed N-H in ammonia, N 107.2, C-H in CC(=O)CC=CC(=O)CC=O 90.3; ΔH 206.1 - 197.5 = 8.6 kcal/mol

2-mercaptothiophene, Sc1cccs1 + hydrogen bromide, Br -> Sc1ccc(Br)s1 + hydrogen, [H][H]; broken C-H in 2-mercaptothiophene, Sc1cccs1 116.9, Br-H in hydrogen bromide, Br 87.2; formed C-Br in Sc1ccc(Br)s1 82.9, H-H in hydrogen, [H][H] 104.1; ΔH 204.1 - 187.0 = 17.1 kcal/mol